# Bond dissociation enthalpies of OCc1cc(O)n[nH]1 (computed, gas phase, 298.15 K, ±0.02 eV)

{"bond": "C-O", "radicals_formed": "[OH] (hydroxyl radical) + [CH2]c1cc(O)n[nH]1", "bond_dissociation_enthalpy_ev": 3.526}
{"bond": "C-H", "radicals_formed": "O[CH]c1cc(O)n[nH]1 + [H] (hydrogen atom)", "bond_dissociation_enthalpy_ev": 3.663}
{"bond": "O-H", "radicals_formed": "[O]c1cc(CO)[nH]n1 + [H] (hydrogen atom)", "bond_dissociation_enthalpy_ev": 3.794}
{"bond": "N-H", "radicals_formed": "OCC1=CC(O)=N[N]1 + [H] (hydrogen atom)", "bond_dissociation_enthalpy_ev": 4.245}
{"bond": "O-H", "radicals_formed": "[O]Cc1cc(O)n[nH]1 + [H] (hydrogen atom)", "bond_dissociation_enthalpy_ev": 4.569}
{"bond": "C-C", "radicals_formed": "[CH2]O + Oc1c[c][nH]n1", "bond_dissociation_enthalpy_ev": 4.635}
{"bond": "C-O", "radicals_formed": "OCc1c[c]n[nH]1 + [OH] (hydroxyl radical)", "bond_dissociation_enthalpy_ev": 5.092}
{"bond": "C-H", "radicals_formed": "OCc1[c]c(O)n[nH]1 + [H] (hydrogen atom)", "bond_dissociation_enthalpy_ev": 5.280}